Computed positions (Å), relaxed positions (Å), forces (eV/Å, ±0.009) and work on the way back, half of force times distance (eV), distorted molecules. Atoms in the order of the SMILES, hydrogens last

COCN(C)/C=C\c1ccc(OC)cc1

C1: at (0.696, -3.764, -1.282); relaxed (0.578, -3.654, -1.076); force (-8.482, 11.724, 5.407); work (1.702)
O2: at (-0.671, -3.864, -0.461); relaxed (-0.698, -3.786, -0.487); force (-0.462, 1.124, -3.431); work (0.095)
C3: at (-1.704, -3.058, -1.210); relaxed (-1.687, -3.032, -1.160); force (0.972, 1.628, 7.914); work (0.227)
N4: at (-1.425, -1.481, -1.041); relaxed (-1.546, -1.617, -1.040); force (-3.166, -9.111, 1.565); work (0.812)
C5: at (-1.886, -1.074, 0.194); relaxed (-1.886, -1.025, 0.233); force (4.524, 6.058, 1.983); work (0.187)
C6: at (-0.819, -0.921, -2.032); relaxed (-0.928, -0.911, -2.053); force (-0.768, -0.577, -2.387); work (0.064)
C7: at (-0.364, 0.270, -2.099); relaxed (-0.313, 0.289, -2.032); force (1.909, 5.531, 1.526); work (0.152)
C8: at (-0.053, 1.170, -0.994); relaxed (0.094, 1.109, -0.880); force (4.507, -2.818, 5.269); work (0.718)
C9: at (0.804, 0.543, 0.184); relaxed (0.781, 0.570, 0.205); force (-2.179, 5.166, 0.224); work (0.097)
C10: at (1.212, 1.356, 1.389); relaxed (1.201, 1.357, 1.277); force (-3.406, 0.027, -7.577); work (0.443)
C11: at (0.912, 2.699, 1.264); relaxed (0.944, 2.724, 1.265); force (0.154, -0.375, 1.495); work (-0.001)
O12: at (1.298, 3.560, 2.252); relaxed (1.305, 3.586, 2.254); force (-0.243, 0.183, 0.752); work (0.002)
C13: at (1.998, 3.035, 3.412); relaxed (1.973, 3.033, 3.369); force (0.203, -0.812, -2.919); work (0.061)
C14: at (0.191, 3.239, 0.187); relaxed (0.280, 3.290, 0.175); force (2.379, 4.321, 3.685); work (0.194)
C15: at (-0.078, 2.562, -0.887); relaxed (-0.131, 2.494, -0.878); force (-1.715, -4.092, -2.746); work (0.172)
H16: at (0.538, -3.887, -2.160); relaxed (0.554, -3.950, -2.131); force (-1.124, -2.092, -10.477); work (-0.095)
H17: at (1.155, -4.117, -0.637); relaxed (1.248, -4.317, -0.536); force (8.592, -7.761, 8.983); work (1.629)
H18: at (0.909, -2.652, -0.902); relaxed (0.952, -2.630, -1.011); force (-0.110, -1.642, -2.136); work (0.096)
H19: at (-1.703, -3.232, -2.164); relaxed (-1.683, -3.286, -2.224); force (0.200, -1.184, -5.497); work (0.199)
H20: at (-2.681, -3.422, -0.698); relaxed (-2.625, -3.344, -0.705); force (1.585, 1.246, -0.903); work (0.096)
H21: at (-1.999, 0.060, -0.005); relaxed (-2.116, 0.028, 0.091); force (-0.389, -1.423, 1.088); work (0.098)
H22: at (-2.708, -1.457, 0.667); relaxed (-2.767, -1.534, 0.621); force (-2.342, -1.562, 0.046); work (0.128)
H23: at (-1.056, -1.069, 1.088); relaxed (-1.090, -1.103, 0.976); force (-1.442, -0.140, -1.994); work (0.139)
H24: at (-0.944, -1.337, -3.003); relaxed (-1.016, -1.408, -3.012); force (-0.053, -1.170, -0.473); work (0.046)
H25: at (-0.110, 0.772, -2.971); relaxed (-0.061, 0.685, -3.008); force (0.205, 0.006, -2.095); work (0.044)
H26: at (1.036, -0.455, 0.205); relaxed (1.011, -0.487, 0.212); force (0.373, -2.349, -0.207); work (0.032)
H27: at (1.635, 0.930, 2.173); relaxed (1.732, 0.895, 2.095); force (1.971, -1.780, 3.188); work (0.002)
H28: at (2.916, 2.515, 3.043); relaxed (2.923, 2.581, 3.078); force (-0.215, 0.977, 0.690); work (0.044)
H29: at (1.482, 2.326, 3.994); relaxed (1.356, 2.285, 3.870); force (-1.320, -1.281, 0.194); work (0.097)
H30: at (2.035, 3.852, 4.048); relaxed (2.160, 3.860, 4.047); force (1.147, 1.651, 0.873); work (0.078)
H31: at (0.120, 4.368, 0.214); relaxed (0.099, 4.356, 0.177); force (-0.152, -1.443, -0.095); work (0.012)
H32: at (-0.533, 2.935, -1.719); relaxed (-0.646, 2.946, -1.715); force (-1.154, 1.972, -1.949); work (0.072)

Sum of the work: 7.642 eV. Energy above the relaxed shape: 7.810 eV

NCN[C@@H](C(=O)O)[N+](=O)[O-]

N1: at (0.931, 0.330, -2.035); relaxed (0.908, 0.379, -2.147); force (0.185, 3.371, -4.742); work (0.346)
C2: at (1.116, -0.728, -1.215); relaxed (1.086, -0.731, -1.234); force (-1.724, -3.695, 1.564); work (0.017)
N3: at (-0.081, -0.814, -0.298); relaxed (-0.087, -0.809, -0.376); force (1.352, -1.484, -1.992); work (0.070)
C4: at (-0.207, 0.313, 0.437); relaxed (-0.297, 0.283, 0.475); force (-3.789, -1.213, 3.656); work (0.258)
C5: at (-1.667, 0.141, 1.164); relaxed (-1.652, 0.154, 1.149); force (3.499, 5.540, -4.139); work (0.093)
O6: at (-1.922, -0.808, 1.741); relaxed (-1.981, -0.822, 1.766); force (-2.143, -3.897, 2.865); work (0.126)
O7: at (-2.404, 1.277, 0.881); relaxed (-2.420, 1.226, 0.950); force (-3.478, -2.594, 3.457); work (0.213)
N8: at (0.701, 0.447, 1.678); relaxed (0.718, 0.376, 1.650); force (4.805, -12.433, -7.475); work (0.587)
O9: at (1.626, -0.497, 1.819); relaxed (1.499, -0.544, 1.803); force (-2.566, 1.907, -0.644); work (0.123)
O10: at (0.627, 1.308, 2.329); relaxed (0.642, 1.381, 2.335); force (-1.578, 10.873, 8.039); work (0.409)
H11: at (0.228, 0.137, -2.786); relaxed (0.234, 0.150, -2.865); force (0.778, 0.237, 1.080); work (-0.039)
H12: at (1.809, 0.611, -2.569); relaxed (1.779, 0.623, -2.595); force (-1.536, -0.548, 1.245); work (0.004)
H13: at (1.169, -1.707, -1.721); relaxed (1.174, -1.708, -1.716); force (0.150, 0.102, 0.335); work (0.001)
H14: at (1.950, -0.567, -0.613); relaxed (2.004, -0.554, -0.667); force (1.723, 0.010, 0.887); work (0.023)
H15: at (-0.217, -1.725, 0.193); relaxed (-0.163, -1.687, 0.117); force (0.374, 1.473, -0.415); work (0.054)
H16: at (-0.260, 1.257, -0.003); relaxed (-0.186, 1.226, -0.049); force (0.680, 1.184, -1.162); work (0.034)
H17: at (-3.316, 1.061, 1.492); relaxed (-3.259, 1.059, 1.402); force (3.267, 1.167, -2.558); work (0.207)

Sum of the work: 2.526 eV. Energy above the relaxed shape: 2.499 eV

Nc1ccc(NC(=O)NCCl)cc1

N1: at (1.923, -3.241, 1.205); relaxed (1.859, -3.305, 1.255); force (-9.846, 0.113, 5.907); work (0.459)
C2: at (1.372, -1.915, 1.074); relaxed (1.410, -2.001, 1.067); force (4.483, -6.423, -0.956); work (0.365)
C3: at (0.204, -1.657, 1.572); relaxed (0.194, -1.583, 1.614); force (-4.900, 0.573, 2.845); work (0.105)
C4: at (-0.249, -0.395, 1.358); relaxed (-0.277, -0.298, 1.386); force (-3.558, 2.846, 0.950); work (0.201)
C5: at (0.463, 0.476, 0.596); relaxed (0.442, 0.589, 0.587); force (-0.948, 4.077, -0.591); work (0.243)
N6: at (-0.110, 1.920, 0.307); relaxed (-0.048, 1.901, 0.353); force (17.396, -5.295, 13.644); work (0.903)
C7: at (-0.903, 2.249, -0.418); relaxed (-1.044, 2.242, -0.526); force (-18.900, 6.561, -14.888); work (2.113)
O8: at (-1.372, 3.427, -0.691); relaxed (-1.335, 3.397, -0.765); force (2.210, -2.896, 0.885); work (0.052)
N9: at (-1.746, 1.100, -1.066); relaxed (-1.724, 1.169, -1.080); force (-2.695, 8.363, 0.834); work (0.253)
C10: at (-2.622, 1.373, -2.177); relaxed (-2.557, 1.410, -2.194); force (3.937, -1.981, 0.885); work (0.084)
Cl11: at (-1.743, 1.356, -3.759); relaxed (-1.651, 1.440, -3.767); force (0.009, -0.033, -0.308); work (0.000)
C12: at (1.711, 0.179, 0.102); relaxed (1.647, 0.170, 0.028); force (-0.649, 1.892, -2.908); work (0.120)
C13: at (2.036, -1.131, 0.220); relaxed (2.132, -1.108, 0.272); force (3.814, 1.847, -0.963); work (0.179)
H14: at (2.780, -3.470, 1.065); relaxed (2.851, -3.428, 1.146); force (6.862, -1.021, -1.098); work (0.178)
H15: at (1.531, -3.707, 2.251); relaxed (1.519, -3.750, 2.092); force (1.777, 1.653, -4.306); work (0.296)
H16: at (-0.482, -2.295, 2.168); relaxed (-0.380, -2.265, 2.228); force (1.174, 0.026, -0.467); work (0.046)
H17: at (-1.233, 0.044, 1.798); relaxed (-1.209, 0.029, 1.825); force (1.733, -1.259, -0.846); work (0.019)
H18: at (0.558, 2.746, 0.617); relaxed (0.489, 2.691, 0.665); force (-1.907, -2.319, -0.443); work (0.119)
H19: at (-1.246, 0.370, -0.965); relaxed (-1.286, 0.266, -1.018); force (3.525, -6.966, -0.163); work (0.296)
H20: at (-2.999, 2.296, -2.087); relaxed (-3.016, 2.386, -2.094); force (-1.182, 3.387, 0.484); work (0.161)
H21: at (-3.375, 0.671, -2.260); relaxed (-3.293, 0.623, -2.303); force (-1.272, -1.549, -0.106); work (-0.013)
H22: at (2.187, 0.894, -0.661); relaxed (2.203, 0.848, -0.603); force (-0.444, -1.209, 1.541); work (0.069)
H23: at (3.029, -1.403, -0.162); relaxed (3.069, -1.421, -0.168); force (-0.619, -0.388, 0.071); work (-0.009)

Sum of the work: 6.240 eV. Energy above the relaxed shape: 5.893 eV

CC(=O)C(=O)/C=C\[C@@H](O)C(C)(C)C

C1: at (-4.536, 0.488, -1.620); relaxed (-4.541, 0.502, -1.620); force (0.028, 1.035, -0.214); work (0.007)
C2: at (-3.243, 1.277, -1.746); relaxed (-3.242, 1.241, -1.712); force (-0.195, -4.633, 2.038); work (0.118)
O3: at (-3.144, 2.382, -2.073); relaxed (-3.136, 2.383, -2.094); force (0.201, 4.341, -1.495); work (0.019)
C4: at (-1.977, 0.480, -1.293); relaxed (-1.985, 0.458, -1.294); force (-0.543, 0.078, -0.524); work (0.002)
O5: at (-2.127, -0.676, -0.957); relaxed (-2.116, -0.709, -0.959); force (-0.052, -0.647, 0.278); work (0.010)
C6: at (-0.705, 1.161, -1.367); relaxed (-0.711, 1.181, -1.350); force (1.002, 0.129, 0.590); work (0.003)
C7: at (0.419, 0.785, -0.713); relaxed (0.404, 0.778, -0.717); force (-0.449, -0.056, -0.234); work (0.004)
C8: at (0.534, -0.433, 0.163); relaxed (0.525, -0.451, 0.155); force (-0.895, -0.760, -0.032); work (0.011)
O9: at (0.548, -1.625, -0.631); relaxed (0.537, -1.620, -0.651); force (-1.055, 0.186, -0.538); work (0.012)
C10: at (1.757, -0.462, 1.044); relaxed (1.780, -0.450, 1.036); force (1.378, 1.117, -0.391); work (0.024)
C11: at (1.795, 0.809, 1.891); relaxed (1.779, 0.805, 1.904); force (-0.815, 0.216, 0.273); work (0.008)
C12: at (3.048, -0.504, 0.186); relaxed (3.048, -0.507, 0.187); force (-0.033, 0.171, 1.784); work (0.001)
C13: at (1.716, -1.653, 1.941); relaxed (1.727, -1.680, 1.940); force (-0.028, -1.995, -0.381); work (0.027)
H14: at (-4.483, -0.404, -2.201); relaxed (-4.493, -0.407, -2.219); force (0.055, -0.627, -0.444); work (0.005)
H15: at (-5.346, 1.124, -1.966); relaxed (-5.345, 1.145, -1.962); force (-0.041, -0.049, -0.017); work (-0.001)
H16: at (-4.722, 0.184, -0.602); relaxed (-4.713, 0.187, -0.592); force (0.125, -0.009, 0.342); work (0.002)
H17: at (-0.684, 2.074, -1.916); relaxed (-0.716, 2.100, -1.919); force (-0.078, 0.468, -0.379); work (0.008)
H18: at (1.301, 1.402, -0.841); relaxed (1.288, 1.391, -0.843); force (-0.075, -0.019, -0.021); work (0.001)
H19: at (-0.364, -0.494, 0.815); relaxed (-0.345, -0.479, 0.823); force (0.341, 0.245, -0.178); work (0.004)
H20: at (-0.369, -1.701, -0.996); relaxed (-0.367, -1.716, -0.970); force (1.064, 0.099, 0.474); work (0.006)
H21: at (2.645, 0.804, 2.568); relaxed (2.633, 0.785, 2.584); force (0.055, -0.116, 0.068); work (0.001)
H22: at (1.862, 1.736, 1.302); relaxed (1.851, 1.719, 1.314); force (-0.113, -0.342, 0.118); work (0.004)
H23: at (0.864, 0.833, 2.497); relaxed (0.872, 0.863, 2.509); force (0.532, 0.251, -0.200); work (0.005)
H24: at (3.924, -0.528, 0.870); relaxed (3.923, -0.537, 0.837); force (-0.473, 0.062, -0.499); work (0.008)
H25: at (3.122, 0.337, -0.456); relaxed (3.152, 0.366, -0.459); force (0.168, 0.967, -0.415); work (0.017)
H26: at (3.068, -1.346, -0.439); relaxed (3.052, -1.396, -0.440); force (0.017, -1.326, -0.677); work (0.033)
H27: at (2.550, -1.727, 2.617); relaxed (2.592, -1.695, 2.604); force (0.626, 0.340, 0.165); work (0.018)
H28: at (0.847, -1.674, 2.587); relaxed (0.826, -1.667, 2.558); force (-0.437, 0.003, -0.108); work (0.006)
H29: at (1.757, -2.596, 1.328); relaxed (1.723, -2.594, 1.351); force (-0.312, 0.872, 0.618); work (0.013)

Sum of the work: 0.377 eV. Energy above the relaxed shape: 0.368 eV